Calculated tautomers (isolated molecules, 298.15 K, ±0.018 eV):

tautomer A,tautomer B,ΔH (A to B) (eV),ΔG (A to B) (eV),B at equilibrium (%)
NCCNC(=O)C(N)F,NCCN=C(O)C(N)F,0.409,0.446,<1
NCCNC(=O)C(N)F,N=C(F)C(O)NCCN,0.805,0.805,<1
NCCNC(=O)C(N)F,NCCNC(O)=C(N)F,1.178,1.192,<1
C#CCNC(=O)NCCO,C#CCNC(O)=NCCO,0.710,0.728,<1
C#CCNC(=O)NCCO,C#CCN=C(O)NCCO,0.612,0.636,<1